Geometry, calculated (gas phase, Å, at the energy minimum)

30
C10H18OSi
C -1.67 -0.20 -0.45
C -2.04 1.09 -0.47
H -1.42 3.73 -0.87
Si 0.82 -1.52 -0.25
O 0.36 2.81 -0.75
H 2.65 -2.93 0.63
H 2.32 0.46 -0.19
C -0.81 3.25 -0.11
H -0.39 -3.47 -1.19
H -2.05 -0.86 -1.22
H 0.19 -0.19 2.48
H -2.70 1.44 -1.25
C 0.28 -2.70 -1.59
H -0.23 -2.18 -2.40
C 1.78 -2.44 1.06
H -1.22 -1.67 1.02
C -0.77 1.47 1.64
H 1.31 0.48 -1.65
C -0.74 -0.79 0.56
H -0.48 2.11 2.46
C -0.40 0.18 1.64
H 1.17 -3.20 1.54
C -1.59 2.10 0.55
H 2.71 -0.60 -1.54
H 1.15 -3.21 -2.02
H -2.48 2.57 1.00
H -0.58 4.00 0.66
C 1.88 -0.17 -0.97
H 2.14 -1.76 1.84
H 0.82 2.21 -0.15

Structure: C[Si](C)(C)[C@H]1C=C[C@@H](CO)C=C1

26
C9H15ClSi
C -0.38 -1.02 0.02
H -1.86 1.72 -2.52
C 1.43 -1.35 1.69
H -2.52 1.35 -0.93
Si -0.21 0.46 -1.18
C 0.62 1.87 -0.31
H 0.85 0.68 -3.40
C -0.80 -0.50 2.42
H 0.05 2.20 0.56
C 0.63 -0.73 2.78
H 1.60 -1.95 -0.30
H 1.83 -0.33 -2.35
H -1.46 -0.19 3.21
H -0.87 -1.79 -0.58
H -2.46 0.10 -2.17
H 0.71 -1.30 3.71
C -1.92 0.95 -1.75
H 1.62 1.59 0.04
C -1.25 -0.64 1.17
H -2.30 -0.46 0.97
Cl 1.39 0.87 3.26
H 0.38 -0.99 -3.11
C 0.96 -1.49 0.45
H 0.73 2.73 -0.98
C 0.81 -0.10 -2.65
H 2.43 -1.68 1.95

Structure: C[Si](C)(C)[C@H]1C=C[C@@H](Cl)C=C1

32
C10H18O2SSi
H -3.75 0.11 1.28
H -3.36 1.11 2.68
H 2.57 -1.24 -0.27
O 2.50 1.63 -3.38
C -1.38 -1.45 2.93
H 0.93 0.82 2.41
H -0.39 -1.91 3.04
H -2.06 -2.22 2.57
H 2.27 1.31 -0.64
O 3.83 -0.21 -2.36
C -0.06 1.26 2.37
H 1.58 -1.74 -3.05
H 0.22 1.98 -2.06
S 2.56 0.38 -2.68
H -1.71 -1.16 3.93
H -1.61 -1.30 -0.24
C 1.62 -0.73 -0.39
Si -1.33 0.02 1.79
C 1.62 -0.81 -3.60
C 0.27 1.12 -1.41
C -3.02 0.80 1.69
C 0.50 -1.25 0.11
H -0.31 1.63 3.36
H -0.02 2.12 1.69
C -0.83 -0.58 0.05
H 0.63 -0.41 -3.78
H -1.79 1.02 -1.14
H -3.01 1.69 1.05
C -0.83 0.57 -0.90
H 0.56 -2.20 0.64
C 1.64 0.57 -1.14
H 2.16 -0.94 -4.54

Structure: C[Si](C)(C)[C@H]1C=C[C@H](S(C)(=O)=O)C=C1

29
C9H18Si2
C 1.52 1.43 2.33
H 1.29 1.49 3.39
H -0.58 -2.20 -2.43
C -1.20 0.19 1.65
Si 0.65 -0.03 1.55
H -1.51 0.25 2.70
C 0.92 1.11 -1.02
H -2.87 0.31 -0.92
H -2.98 1.47 -3.02
H -0.07 2.13 -2.55
H 2.23 -1.79 2.31
H -1.52 1.10 1.15
H 0.64 -2.47 2.01
C 1.16 -1.61 2.42
H 0.94 -1.55 3.48
C 0.63 -1.35 -0.95
Si -2.54 0.23 -2.35
C -0.21 -1.28 -1.99
C -0.69 0.00 -2.59
C 0.08 1.18 -2.06
H -3.26 -0.91 -2.95
H 2.30 -0.28 -0.19
H 2.60 1.35 2.22
H 1.20 2.37 1.87
C 1.21 -0.15 -0.27
H -1.72 -0.65 1.20
H 1.44 2.01 -0.71
H -0.56 -0.04 -3.68
H 0.93 -2.32 -0.58

Structure: C[Si](C)(C)[C@H]1C=C[C@@H]([SiH3])C=C1